Bonds broken and formed (calculated, isolated molecules, 298.15 K, bond dissociation enthalpies in kJ/mol, from a machine-learned potential, ±3 kJ/mol)

CC(=O)Nc1cc(C2CC2)cc(O)n1 + CCl (chloromethane) → CC1CC1 (methylcyclopropane) + CC(=O)Nc1cc(Cl)cc(O)n1: ΔH 11 kJ/mol
  broken: C-C in CC(=O)Nc1cc(C2CC2)cc(O)n1 477, C-Cl in CCl (chloromethane) 350
  formed: C-C in CC1CC1 (methylcyclopropane) 412, C-Cl in CC(=O)Nc1cc(Cl)cc(O)n1 404